**Geometry (calculated, isolated molecules, Å, at the energy minimum)**

CO[C@@H]1CCN[C@H]([C@@H](O)c2cnn([C@@H](N)C(=O)O)c2)CC1, C13H22N4O4

43
CO[C@@H]1CCN[C@H]([C@@H](O)c2cnn([C@@H](N)C(=O)O)c2)CC1
C 0.100 -0.496 -3.178
O 0.590 -1.012 -1.958
C -0.007 -2.237 -1.557
C -1.479 -2.065 -1.203
C -1.724 -1.129 -0.025
N -1.443 -1.699 1.290
C -0.063 -1.715 1.778
C 0.120 -0.526 2.753
O 1.424 -0.510 3.322
C -0.089 0.784 2.074
C -1.295 1.478 1.895
N -1.134 2.553 1.122
N 0.182 2.562 0.821
C 0.644 3.494 -0.208
N 2.069 3.526 -0.256
C 0.079 3.054 -1.577
O 0.759 3.046 -2.568
O -1.206 2.722 -1.586
C 0.841 1.515 1.359
C 1.044 -1.752 0.724
C 0.842 -2.763 -0.405
H -0.922 -0.122 -3.086
H 0.132 -1.257 -3.965
H 0.743 0.336 -3.451
H 0.063 -2.946 -2.393
H -1.901 -3.050 -0.981
H -2.018 -1.692 -2.076
H -2.770 -0.816 -0.030
H -1.130 -0.225 -0.153
H -1.840 -2.624 1.344
H 0.028 -2.620 2.390
H -0.640 -0.640 3.532
H 1.564 -1.347 3.769
H -2.271 1.231 2.279
H 0.177 4.452 0.035
H 2.369 3.476 -1.221
H 2.448 4.351 0.179
H -1.546 2.728 -0.664
H 1.896 1.386 1.206
H 1.170 -0.768 0.275
H 1.980 -1.971 1.239
H 0.397 -3.689 -0.029
H 1.818 -3.022 -0.816

Rotational constants (GHz): 0.394, 0.287, 0.213

C=C[C@@H](N/C=C/C#CC)C1CCC1, C12H17N

30
C=C[C@@H](N/C=C/C#CC)C1CCC1
C -3.268 1.743 -1.330
C -1.959 1.967 -1.432
C -0.883 1.194 -0.721
N -1.431 0.046 -0.022
C -0.709 -0.520 1.008
C -0.722 -1.821 1.354
C -0.035 -2.311 2.498
C 0.547 -2.753 3.463
C 1.249 -3.277 4.631
C 0.223 0.818 -1.699
C 1.548 0.242 -1.150
C 2.288 1.036 -2.248
C 1.045 1.946 -2.363
H -3.974 2.339 -1.889
H -3.658 0.977 -0.675
H -1.601 2.754 -2.085
H -0.440 1.843 0.043
H -1.870 -0.625 -0.637
H -0.139 0.187 1.599
H -1.280 -2.533 0.757
H 2.328 -3.215 4.500
H 0.989 -4.321 4.797
H 0.984 -2.718 5.527
H -0.188 0.155 -2.466
H 1.763 0.650 -0.161
H 1.665 -0.838 -1.117
H 3.237 1.500 -1.989
H 2.418 0.437 -3.148
H 0.746 2.291 -3.350
H 1.125 2.805 -1.693

Rotational constants (GHz): 1.138, 0.352, 0.279

COC(=O)[SiH2]CCF, C4H9FO2Si

17
COC(=O)[SiH2]CCF
C -0.691 -0.355 3.136
O -1.182 -0.075 1.817
C -0.337 -0.386 0.819
O 0.761 -0.861 1.011
Si -1.052 -0.045 -0.922
C 0.377 -0.144 -2.123
C 1.535 0.762 -1.764
F 1.062 2.058 -1.551
H -0.480 -1.416 3.241
H -1.481 -0.050 3.811
H 0.219 0.208 3.327
H -1.738 1.255 -0.926
H -2.027 -1.118 -1.200
H 0.736 -1.176 -2.140
H 0.013 0.087 -3.126
H 2.270 0.821 -2.565
H 2.017 0.436 -0.845

Rotational constants (GHz): 2.946, 0.911, 0.842

Fc1ccc(C2=CC2)cc1, C9H7F

17
Fc1ccc(C2=CC2)cc1
F -3.020 -2.546 -0.305
C -1.991 -1.694 -0.173
C -1.693 -0.842 -1.220
C -0.626 0.036 -1.073
C 0.125 0.057 0.104
C 1.230 0.973 0.239
C 2.216 1.484 0.913
C 2.001 2.054 -0.465
C -0.208 -0.821 1.142
C -1.269 -1.702 1.010
H -2.285 -0.873 -2.122
H -0.366 0.714 -1.873
H 2.812 1.530 1.804
H 2.686 1.784 -1.264
H 1.559 3.041 -0.569
H 0.372 -0.807 2.054
H -1.542 -2.388 1.798

Rotational constants (GHz): 4.589, 0.727, 0.630

CN(C)c1cnc(OCBr)cc1[Si](C)(C)[C@@H](N)S(=O)(=O)CC(F)F, C13H22BrF2N3O3SSi

46
CN(C)c1cnc(OCBr)cc1[Si](C)(C)[C@@H](N)S(=O)(=O)CC(F)F
C 2.756 1.743 -1.019
N 1.931 0.536 -0.998
C 2.513 -0.482 -1.871
C 1.719 0.081 0.349
C 2.669 -0.667 1.023
N 2.520 -1.099 2.285
C 1.404 -0.775 2.895
O 1.194 -1.198 4.176
C 2.268 -1.778 4.832
Br 3.511 -0.428 5.520
C 0.374 -0.031 2.316
C 0.521 0.412 1.009
Si -0.883 1.362 0.194
C -0.398 3.052 -0.414
C -2.280 1.523 1.413
C -1.539 0.423 -1.356
N -0.798 0.754 -2.544
S -1.638 -1.333 -1.011
O -2.309 -1.511 0.250
O -0.349 -1.925 -1.231
C -2.709 -2.040 -2.260
C -4.173 -1.789 -2.011
F -4.463 -0.474 -2.217
F -4.899 -2.499 -2.909
H 3.787 1.536 -0.702
H 2.777 2.146 -2.031
H 2.336 2.492 -0.352
H 3.561 -0.701 -1.634
H 2.483 -0.114 -2.898
H 1.926 -1.393 -1.802
H 3.597 -0.948 0.543
H 1.876 -2.287 5.702
H 2.861 -2.411 4.185
H -0.517 0.162 2.895
H -1.294 3.588 -0.730
H 0.073 3.627 0.385
H 0.277 3.002 -1.264
H -2.636 0.551 1.749
H -3.115 2.051 0.949
H -1.967 2.105 2.282
H -2.582 0.735 -1.458
H -1.150 0.300 -3.376
H 0.183 0.539 -2.411
H -2.418 -1.674 -3.243
H -2.506 -3.109 -2.205
H -4.493 -2.053 -1.006

Rotational constants (GHz): 0.309, 0.079, 0.074